Bond lengths and angles (calculated, isolated molecules, atoms numbered as in the SMILES, hydrogens last)

NCc1ccc(F)[nH]1

bond	length (Å)
N1-C2	1.466
C2-C3	1.488
C3:C4	1.370
C4:C5	1.432
C5:C6	1.361
C6-F7	1.328
C6:N8	1.357
N8:C3	1.378

angle	value (degrees)
N1-C2-C3	109.7
C2-C3-C4	132.5
C2-C3-N8	119.9
C4-C3-N8	107.5
C3-C4-C5	108.3
C4-C5-C6	105.2
C5-C6-F7	130.5
C5-C6-N8	110.6
F7-C6-N8	118.9
C6-N8-C3	108.4

C=CCCC(=S)OCO

bond	length (Å)
C1=C2	1.332
C2-C3	1.496
C3-C4	1.536
C4-C5	1.501
C5=S6	1.638
C5-O7	1.327
O7-C8	1.446
C8-O9	1.374

angle	value (degrees)
C1-C2-C3	124.1
C2-C3-C4	111.9
C3-C4-C5	111.9
C4-C5-S6	123.9
C4-C5-O7	110.5
S6-C5-O7	125.6
C5-O7-C8	117.7
O7-C8-O9	112.5

CC(C)(C)CC(=O)C(C)(C)C

bond	length (Å)
C1-C2	1.528
C2-C3	1.528
C2-C4	1.529
C2-C5	1.533
C5-C6	1.518
C6=O7	1.213
C6-C8	1.533
C8-C9	1.524
C8-C10	1.530
C8-C11	1.534

angle	value (degrees)
C1-C2-C3	110.2
C1-C2-C4	108.7
C1-C2-C5	111.3
C3-C2-C4	108.8
C3-C2-C5	110.6
C4-C2-C5	107.1
C2-C5-C6	117.8
C5-C6-O7	122.2
C5-C6-C8	117.2
O7-C6-C8	120.6
C6-C8-C9	109.4
C6-C8-C10	111.2
C6-C8-C11	107.4
C9-C8-C10	109.8

COC(=O)[C@@H](COC(F)(F)F)OC(C)=O

bond	length (Å)
C1-O2	1.435
O2-C3	1.337
C3=O4	1.197
C3-C5	1.524
C5-C6	1.507
C6-O7	1.434
O7-C8	1.338
C8-F9	1.338
C8-F10	1.318
C8-F11	1.339
C5-O12	1.413
O12-C13	1.359
C13-C14	1.494
C13=O15	1.201

angle	value (degrees)
C1-O2-C3	114.3
O2-C3-O4	125.4
O2-C3-C5	109.6
O4-C3-C5	125.0
C3-C5-C6	111.5
C3-C5-O12	109.7
C6-C5-O12	108.4
C5-C6-O7	107.4
C6-O7-C8	114.8
O7-C8-F9	112.4
O7-C8-F10	108.4
O7-C8-F11	112.4
F9-C8-F10	108.6
F9-C8-F11	106.5

COCC(=S)OCC=O

bond	length (Å)
C1-O2	1.414
O2-C3	1.397
C3-C4	1.519
C4=S5	1.628
C4-O6	1.329
O6-C7	1.427
C7-C8	1.514
C8=O9	1.202

angle	value (degrees)
C1-O2-C3	112.1
O2-C3-C4	114.6
C3-C4-S5	123.0
C3-C4-O6	111.0
S5-C4-O6	125.9
C4-O6-C7	117.4
O6-C7-C8	111.6
C7-C8-O9	121.8